Reaction enthalpies from bond strengths, calculated (isolated molecules, 298.15 K, bond dissociation enthalpies in kcal/mol, ±0.6 kcal/mol)

COC(CSC)=NCc1ccc(C#N)cc1 + [H][H] -> COC(=N)CSC + Cc1ccc(C#N)cc1; broken N-C in COC(CSC)=NCc1ccc(C#N)cc1 67.7, H-H in [H][H] 104.1; formed N-H in COC(=N)CSC 99.5, C-H in Cc1ccc(C#N)cc1 89.2; ΔH 171.8 - 188.7 = -16.9 kcal/mol

COC(=O)C1CCC(OC)C1 + Br -> CBr + COC(=O)C1CCC(O)C1; broken C-O in COC(=O)C1CCC(OC)C1 83.4, Br-H in Br 87.2; formed C-Br in CBr 70.2, O-H in COC(=O)C1CCC(O)C1 106.8; ΔH 170.6 - 177.0 = -6.4 kcal/mol

O=C(S)CF + F -> O=C(S)C(F)F + [H][H]; broken C-H in O=C(S)CF 92.7, F-H in F 136.3; formed C-F in O=C(S)C(F)F 108.1, H-H in [H][H] 104.1; ΔH 229.0 - 212.2 = 16.8 kcal/mol

NCC(=O)Nc1cccc(C(=O)O)c1 + [H][H] -> NCC(=O)Nc1ccccc1 + O=CO; broken C-C in NCC(=O)Nc1cccc(C(=O)O)c1 107.1, H-H in [H][H] 104.1; formed C-H in NCC(=O)Nc1ccccc1 112.5, C-H in O=CO 98.4; ΔH 211.2 - 210.9 = 0.3 kcal/mol

O=[N+]([O-])CSCOc1ccccc1 + OO -> O=[N+]([O-])CSCO + OOc1ccccc1; broken C-O in O=[N+]([O-])CSCOc1ccccc1 61.1, O-O in OO 50.1; formed C-O in O=[N+]([O-])CSCO 90.7, O-O in OOc1ccccc1 22.7; ΔH 111.2 - 113.4 = -2.2 kcal/mol